## Isomers (calculated, isolated molecules, 298.15 K)

### C11H12ClNO (±3 kJ/mol)

isomer: ΔH relative to the lowest isomer listed (kJ/mol)
- NC(=O)[C@@H]1CCCc2c(Cl)cccc21: 0
- CC(=O)[C@@]1(Cl)CCNc2ccccc21: 81
- O=C(CCl)Nc1cccc(C2CC2)c1: 132
- O=C(CC1CC1)Nc1cccc(Cl)c1: 134
- Clc1ccccc1O[C@@H]1C[C@@H]2N[C@@H]2C1: 229

### C14H22N6O3S (±1.4 kJ/mol)

- NNc1nc(NCC(=O)O[C@@]23CCCO[C@H]2CSCC3)ncc1N: 0
- NNc1nc(NCC(=O)O[C@@]23CCCO[C@@H]2CSCC3)ncc1N: 25

### C11H8N2O4 (±1.1 kJ/mol)

- N#Cc1ccc([C@@H]2COC(=O)[C@H]2[N+](=O)[O-])cc1: 0
- N#Cc1ccc([C@@H]2COC(=O)[C@@H]2[N+](=O)[O-])cc1: 5